## Geometry (computed, isolated molecules, Å, at the energy minimum)

22
C7H13ClS
H 2.3047 -0.0868 1.0150
H 1.2345 -1.8695 -2.3348
C -1.0934 0.1972 1.0519
C -0.6610 -0.0437 -0.3873
H -1.1620 -0.7508 1.5900
H 0.6477 -1.6835 0.0679
Cl -3.7499 -0.0628 0.4761
H -0.6046 0.9134 -0.9160
C 1.9455 0.0556 -0.0021
H 3.1985 -1.5421 -0.8156
H 1.0825 -0.1100 -2.5101
C 2.7211 -0.6233 -1.1523
C -2.4211 0.9220 1.1767
H -1.4103 -0.6487 -0.9010
H 1.8199 1.1235 -0.1905
C 0.6879 -0.7242 -0.4547
H 3.4465 -0.0259 -1.6988
H -3.8737 1.9340 2.7353
H -2.4195 1.8441 0.6033
C 1.3644 -0.9149 -1.8301
S -2.7165 1.2891 2.9165
H -0.3416 0.8070 1.5608
SMILES: S[C@H](Cl)CCC1CCC1